Calculated geometry (gas phase, Å, at the energy minimum)

C1C[C@@H]2Cc3[nH]nnc3CC[C@H]2CS1, C10H15N3S

29
C1C[C@@H]2Cc3[nH]nnc3CC[C@H]2CS1 C10H15N3S
C -1.2680 0.0779 2.9951
C -0.5781 0.9920 2.0013
C 0.0240 0.2904 0.7757
C 0.7066 1.3973 -0.0436
C 1.5675 0.9262 -1.1576
N 2.8438 1.3118 -1.3847
N 3.3575 0.7221 -2.4756
N 2.4241 -0.0465 -2.9624
C 1.3107 0.0556 -2.1837
C 0.0556 -0.7039 -2.4131
C -0.4421 -1.4036 -1.1497
C -1.0154 -0.5282 -0.0195
C -1.7741 -1.4944 0.8979
S -2.6881 -0.7359 2.2485
H -0.5792 -0.6808 3.3737
H -1.6428 0.6448 3.8459
H -1.2951 1.7452 1.6630
H 0.2286 1.5237 2.5142
H 0.7968 -0.4066 1.1232
H -0.0710 2.0586 -0.4386
H 1.3072 2.0050 0.6374
H 3.4148 1.9477 -0.8567
H -0.7264 -0.0407 -2.7946
H 0.2474 -1.4450 -3.1885
H -1.2358 -2.0924 -1.4483
H 0.3654 -2.0204 -0.7438
H -1.7445 0.1717 -0.4455
H -1.0767 -2.2272 1.3144
H -2.5127 -2.0444 0.3156

Rotational constants (GHz): 1.559, 0.351, 0.298

CP(C)CN(C=O)CN, C5H13N2OP

22
CP(C)CN(C=O)CN C5H13N2OP
C 1.1853 -2.2835 -1.3118
P 0.0805 -1.4057 -0.1395
C 1.2188 -1.1996 1.2817
C 0.2421 0.2863 -0.8958
N -0.4086 1.3358 -0.1356
C 0.3409 2.1671 0.6302
O 1.5472 2.1015 0.7699
C -1.8601 1.4646 -0.1746
N -2.6227 0.5725 0.6642
H 2.1441 -1.7742 -1.4215
H 1.3625 -3.2954 -0.9505
H 0.7047 -2.3565 -2.2868
H 0.7842 -0.5082 2.0023
H 2.1869 -0.8071 0.9712
H 1.3517 -2.1627 1.7732
H 1.2966 0.5506 -0.9826
H -0.1977 0.2517 -1.8957
H -0.2693 2.9379 1.1249
H -2.1737 1.3146 -1.2073
H -2.1001 2.4901 0.1017
H -2.3942 0.7143 1.6388
H -2.4189 -0.3942 0.4437

Rotational constants (GHz): 1.695, 1.017, 0.796

CCOCC(=O)NC1([C@@H](O)N(O)[C@@]23C[C@@H](C)C[C@@H]2CCN3)CC1, C16H29N3O4

52
CCOCC(=O)NC1([C@@H](O)N(O)[C@@]23C[C@@H](C)C[C@@H]2CCN3)CC1 C16H29N3O4
C -0.3597 -0.7372 6.0411
C 0.6294 -0.0375 5.1438
O 0.8059 -0.8310 3.9755
C 1.6585 -0.2184 3.0376
C 0.9571 0.7633 2.1124
O 1.6171 1.5306 1.4219
N -0.3877 0.6880 2.1301
C -1.2326 1.4096 1.2287
C -1.4292 0.7379 -0.1303
O -2.2093 1.5440 -0.9820
N -0.1387 0.3706 -0.6659
O 0.4918 1.6003 -1.0566
C -0.1210 -0.5271 -1.8447
C -0.7000 0.0354 -3.1471
C 0.1267 -0.6504 -4.2342
C -0.0031 -0.0174 -5.6068
C 1.5403 -0.5861 -3.6490
C 1.3617 -0.8923 -2.1602
C 1.4916 -2.3761 -1.7758
C 0.3049 -2.6133 -0.8526
N -0.7120 -1.8100 -1.5215
C -2.4026 2.1163 1.8484
C -1.2196 2.9017 1.3552
H -0.0056 -1.7361 6.2865
H -1.3276 -0.8256 5.5505
H -0.4913 -0.1764 6.9648
H 0.2687 0.9588 4.8659
H 1.5962 0.0828 5.6418
H 2.0754 -1.0035 2.4066
H 2.4860 0.3077 3.5187
H -0.7722 -0.0538 2.6942
H -1.9920 -0.1825 0.0330
H -1.5828 2.1628 -1.3759
H 1.0337 1.7892 -0.2666
H -0.5207 1.1114 -3.1961
H -1.7710 -0.1449 -3.2284
H -0.1839 -1.6977 -4.2850
H 0.2973 1.0316 -5.5722
H -1.0304 -0.0611 -5.9691
H 0.6311 -0.5226 -6.3362
H 2.2375 -1.2680 -4.1383
H 1.9229 0.4303 -3.7737
H 2.0165 -0.2835 -1.5416
H 1.3823 -3.0031 -2.6621
H 2.4495 -2.6030 -1.3109
H -0.0052 -3.6560 -0.8051
H 0.5303 -2.2655 0.1637
H -1.5978 -1.7537 -1.0430
H -3.3042 2.1599 1.2576
H -2.5317 2.0091 2.9150
H -1.3438 3.4818 0.4553
H -0.5367 3.3111 2.0827

Rotational constants (GHz): 0.463, 0.159, 0.138

CCOCC(=O)NC1([C@@H](O)N(O)[C@@]23C[C@H](C)C[C@@H]2CCN3)CC1, C16H29N3O4

52
CCOCC(=O)NC1([C@@H](O)N(O)[C@@]23C[C@H](C)C[C@@H]2CCN3)CC1 C16H29N3O4
C -5.7022 -0.4705 -3.8597
C -5.1990 -1.7243 -3.1902
O -3.8570 -1.5068 -2.7865
C -3.3054 -2.6344 -2.1535
C -1.9050 -2.3454 -1.6620
O -1.2425 -3.2393 -1.1438
N -1.4790 -1.0828 -1.8210
C -0.1410 -0.6548 -1.5079
C 0.0869 -0.3994 -0.0308
O -0.1322 -1.5781 0.7303
N 1.4216 0.1412 0.2170
O 2.3317 -0.9403 0.3794
C 1.5127 1.0196 1.4062
C 1.2197 0.3534 2.7654
C 2.5720 0.2753 3.4830
C 2.4612 0.1626 4.9920
C 3.2786 1.5369 2.9925
C 2.9589 1.5874 1.4991
C 2.8898 2.9854 0.8655
C 1.4542 3.0882 0.3244
N 0.6445 2.1585 1.1201
C 0.4898 0.2331 -2.5357
C 0.9557 -1.1894 -2.3825
H -5.6614 0.3706 -3.1708
H -5.0961 -0.2359 -4.7323
H -6.7336 -0.6059 -4.1803
H -5.8058 -1.9712 -2.3126
H -5.2380 -2.5778 -3.8751
H -3.2468 -3.4896 -2.8338
H -3.9029 -2.9344 -1.2864
H -2.1304 -0.4356 -2.2343
H -0.6070 0.3723 0.3012
H -0.3509 -2.3090 0.1238
H 1.8017 -1.6091 0.8460
H 0.7309 -0.6124 2.6609
H 0.5447 0.9931 3.3431
H 3.1158 -0.5892 3.0921
H 1.9243 1.0223 5.3983
H 1.9205 -0.7379 5.2841
H 3.4454 0.1299 5.4600
H 4.3488 1.5412 3.2014
H 2.8425 2.4072 3.4974
H 3.6347 0.9293 0.9578
H 3.6306 3.1269 0.0802
H 3.0635 3.7506 1.6241
H 1.4183 2.7714 -0.7170
H 1.0361 4.0914 0.3845
H 0.3976 2.5944 1.9989
H -0.1119 0.4789 -3.3989
H 1.1418 1.0071 -2.1654
H 0.6612 -1.9045 -3.1350
H 1.9125 -1.3504 -1.9133

Rotational constants (GHz): 0.522, 0.118, 0.112